# Deprotonation enthalpies of CC(CC(=O)O)S(C)(=O)=O (computed, gas phase, 298.15 K, ±0.5 kcal/mol)

ion formed,atom,deprotonation enthalpy (kcal/mol)
CC(CC(=O)[O-])S(C)(=O)=O,O,330.8
CC([CH-]C(=O)O)S(C)(=O)=O,C,347.0
[CH2-]S(=O)(=O)C(C)CC(=O)O,C,351.1
C[C-](CC(=O)O)S(C)(=O)=O,C,354.9